Deprotonation enthalpies, computed (gas phase, 298.15 K, ±0.5 kcal/mol):

C=CCC(CC#N)=NO:

ion formed          atom  deprotonation enthalpy (kcal/mol)
C=CCC([CH-]C#N)=NO  C     344.8
C=CCC(CC#N)=N[O-]   O     348.7

CC(=O)NCOCOCB(O)O:

ion formed              atom  deprotonation enthalpy (kcal/mol)
CC(=O)[N-]COCOCB(O)O    N     340.6
CC(=O)NCOCOCB([O-])O    O     342.3
[CH2-]C(=O)NCOCOCB(O)O  C     358.1

CC(=O)CC(C)=S:

ion formed          atom  deprotonation enthalpy (kcal/mol)
CC(=O)[CH-]C(C)=S   C     330.6
[CH2-]C(=O)CC(C)=S  C     356.3

ON=Cn1nnnc1O:

ion formed       atom  deprotonation enthalpy (kcal/mol)
[O-]c1nnnn1C=NO  O     312.2

CS(=O)CC(=C=O)C1CCC1:

ion formed                 atom  deprotonation enthalpy (kcal/mol)
CS(=O)[CH-]C(=C=O)C1CCC1   C     363.9
[CH2-]S(=O)CC(=C=O)C1CCC1  C     369.2

O=C(Cc1ccc(Cl)cc1)OO:

ion formed                atom  deprotonation enthalpy (kcal/mol)
O=C([CH-]c1ccc(Cl)cc1)OO  C     337.5
O=C(Cc1ccc(Cl)cc1)O[O-]   O     345.7

CC(=O)Nc1cc(F)cc(C=O)c1:

ion formed                    atom  deprotonation enthalpy (kcal/mol)
CC(=O)[N-]c1cc(F)cc(C=O)c1    N     336.9
[CH2-]C(=O)Nc1cc(F)cc(C=O)c1  C     357.6

O=C1CC1Oc1ccccc1:

ion formed            atom  deprotonation enthalpy (kcal/mol)
O=C1[CH-]C1Oc1ccccc1  C     345.2
O=C1C[C-]1Oc1ccccc1   C     358.1